# Computed torsional profiles of c1ccc(-c2ccno2)cc1 (gas phase, the rest relaxed at each angle, atoms numbered as in the SMILES, hydrogens last, from a machine-learned potential, ±0.004 eV)

C3-C4-C5-C6 angle (degrees): torsional energy (eV)
0: 0.000
30: 0.018
60: 0.096
90: 0.161
120: 0.094
150: 0.017
180: 0.000
210: 0.017
240: 0.094
270: 0.161
300: 0.096
330: 0.018